**Computed conformers (gas phase, atoms numbered as in the SMILES, hydrogens last, from a machine-learned potential, ±0.1 kcal/mol)**

COCN1CCC[C@H]2C[C@H](CCO)C[C@@H]21

conformer: shape | ΔE (kcal/mol)
- 1: C1-O2-C3-N4 -177°; O2-C3-N4-C5 -66°; C9-C10-C11-C12 -180°; C10-C11-C12-O13 -59°; C11-C12-O13-H35 -61°; C3 on N4 equatorial; C9 on C8 equatorial; C14 on C15 equatorial | 0.00
- 2: C1-O2-C3-N4 -179°; O2-C3-N4-C5 -66°; C9-C10-C11-C12 71°; C10-C11-C12-O13 -177°; C11-C12-O13-H35 -178°; C3 on N4 equatorial; C9 on C8 equatorial; C14 on C15 equatorial | 0.35
- 3: C1-O2-C3-N4 -68°; O2-C3-N4-C5 161°; C9-C10-C11-C12 176°; C10-C11-C12-O13 75°; C11-C12-O13-H35 -63°; C3 on N4 equatorial; C9 on C8 equatorial; C14 on C15 equatorial | 1.40
- 4: C1-O2-C3-N4 -180°; O2-C3-N4-C5 70°; C9-C10-C11-C12 -177°; C10-C11-C12-O13 -62°; C11-C12-O13-H35 65°; C3 on N4 axial; C9 on C8 equatorial; C14 on C15 equatorial | 2.76
- 5: C1-O2-C3-N4 68°; O2-C3-N4-C5 68°; C9-C10-C11-C12 -72°; C10-C11-C12-O13 62°; C11-C12-O13-H35 -72°; C3 on N4 equatorial; C9 on C8 equatorial; C14 on C15 equatorial | 3.12

COCN1CSC[C@H]2[C@H](CC[C@@H](N[C@H]3C[C@H]3Cl)[C@H]2C(F)(F)F)C1

- 1: C1-O2-C3-N4 180°; O2-C3-N4-C5 64°; C11-C12-N13-C14 -68°; C12-N13-C14-C15 -156°; C12-C18-C19-F20 68°; C7 on C8 axial; C23 on C9 equatorial; N13 on C12 axial; C19 on C18 equatorial | 0.00
- 2: C1-O2-C3-N4 67°; O2-C3-N4-C5 -163°; C11-C12-N13-C14 -150°; C12-N13-C14-C15 53°; C12-C18-C19-F20 -170°; C7 on C8 axial; C23 on C9 equatorial; N13 on C12 axial; C19 on C18 equatorial | 1.22
- 3: C1-O2-C3-N4 66°; O2-C3-N4-C5 -165°; C11-C12-N13-C14 -158°; C12-N13-C14-C15 49°; C12-C18-C19-F20 -169°; C7 on C8 axial; C23 on C9 equatorial; N13 on C12 axial; C19 on C18 equatorial | 1.33
- 4: C1-O2-C3-N4 -174°; O2-C3-N4-C5 -165°; C11-C12-N13-C14 -148°; C12-N13-C14-C15 55°; C12-C18-C19-F20 -50°; C7 on C8 axial; C23 on C9 equatorial; N13 on C12 axial; C19 on C18 equatorial | 2.30
- 5: C1-O2-C3-N4 174°; O2-C3-N4-C5 -66°; C11-C12-N13-C14 -137°; C12-N13-C14-C15 59°; C12-C18-C19-F20 -56°; C7 on C8 axial; C23 on C9 equatorial; N13 on C12 axial; C19 on C18 equatorial | 2.54